# Isomers, calculated (gas phase, 298.15 K)

## C19H26O4 (±4 kJ/mol)

isomer: ΔH relative to the lowest isomer listed (kJ/mol)
- Cc1cccc(CO)c1[C@H](CO)C(=O)[C@H]1CCO[C@H]2CCC[C@H]21: 4
- COC(=O)[C@@H]1OC[C@H](CCC[C@H]2CCCc3ccccc32)CO1: 0

## C17H19N3OS (±4 kJ/mol)

- C#C[C@]12CC[C@H](CCc3cncc4[nH]cnc34)C[C@H]1SOC2: 236
- O=C(C[C@H]1CN[C@H]2CCS[C@H]2C1)c1cnc2ccncc2c1: 44
- c1nc2ccc(CCC[C@H]3Cc4csnc4CCO3)cc2[nH]1: 37
- O=C(N[C@H]1CCC[C@H]2NSC[C@@H]21)c1ccc2cnccc2c1: 0

## C9H14O3 (±0.9 kJ/mol)

- CC(C)/C=C\C(=O)CCC(=O)O: 7
- CC(C)/C=C/C(=O)CCC(=O)O: 0

## C8H16NOP (±0.9 kJ/mol)

- CP(C)[C@H]1CC[C@@H](C(N)=O)C1: 2
- CP(C)[C@H]1CC[C@H](C(N)=O)C1: 0

## C12H21NO2S (±1.1 kJ/mol)

- CN[C@H]1COC[C@H]2CSCCC[C@@]21C(C)=O: 9
- CN[C@H]1COC[C@@H]2CSCCC[C@]21C(C)=O: 2
- CN[C@H]1COC[C@H]2CSCCC[C@]21C(C)=O: 1
- CN[C@H]1COC[C@@H]2CSCCC[C@@]21C(C)=O: 0

## C8H16O (±0.8 kJ/mol)

- COCC/C=C\C(C)C: 4
- COCC/C=C/C(C)C: 0

## C12H21N (±1 kJ/mol)

- C1CC[C@H]2[C@H](C1)C[C@@H]1NCCC[C@@H]21: 43
- C1CC[C@H]2[C@H](C1)C[C@H]1NCCC[C@H]21: 28
- C1CC[C@H]2[C@H](C1)C[C@H]1NCCC[C@@H]21: 11
- C1CC[C@H]2[C@H](C1)C[C@@H]1NCCC[C@H]21: 0

## C18H21NO2 (±1.3 kJ/mol)

- NC(=O)c1ccc(C#C[C@H]2CCCC[C@H]3CC[C@H]32)cc1O: 3
- NC(=O)c1ccc(C#C[C@H]2CCCC[C@@H]3CC[C@H]32)cc1O: 2
- NC(=O)c1ccc(C#C[C@H]2CCCC[C@@H]3CC[C@@H]32)cc1O: 0